Calculated positions (Å) and forces (kJ/mol/Å, ±0.9), distorted molecules. Atoms in the order of the SMILES, hydrogens last

## F[C@H](C[SiH3])OC(F)(F)F

Energy above the relaxed shape: 62.1 kJ/mol

15
positions, forces
F 0.798 -1.804 1.166 -139.3 32.0 -36.9
C 0.020 -0.874 0.438 1005.5 186.8 -90.6
C 0.666 -0.827 -0.977 -139.7 -28.4 49.2
Si -0.104 0.521 -2.044 7.1 -2.7 -8.8
O 0.417 0.413 1.011 -135.1 -99.9 -14.0
C -0.367 0.776 2.050 21.2 23.9 -1.9
F -0.307 -0.080 3.064 -3.1 -2.4 4.7
F -1.652 0.868 1.692 -10.0 -0.4 0.2
F 0.037 1.959 2.464 0.4 8.2 9.0
H -0.917 -1.065 0.495 -588.1 -120.0 58.8
H 1.748 -0.697 -0.940 -17.3 -1.2 45.7
H 0.467 -1.803 -1.422 4.3 0.9 -14.7
H -1.561 0.545 -1.813 -2.9 0.0 0.6
H 0.467 1.837 -1.717 -1.5 0.2 0.0
H 0.161 0.203 -3.459 -1.6 3.0 -1.5

## C=C[C@H](SC)S/C=C\CC#N

Energy above the relaxed shape: 34.4 kJ/mol

22
positions, forces
C 0.490 -2.742 -1.058 275.9 -117.6 -106.3
C -0.495 -1.944 -0.884 -510.4 -51.5 346.5
C -0.816 -0.610 -1.371 50.6 92.9 -72.6
S 0.390 -0.166 -2.641 -1.4 29.6 -15.7
C -0.331 1.389 -3.181 5.7 3.7 -4.6
S -0.944 0.603 -0.002 0.2 -9.9 2.0
C 0.650 0.434 0.695 2.5 0.1 -3.9
C 0.948 0.743 1.958 -2.6 1.6 3.3
C -0.062 1.228 2.961 -0.9 -0.2 -1.3
C 0.209 0.710 4.304 -0.1 0.8 -2.2
N 0.439 0.302 5.360 0.5 -1.1 1.8
H 1.285 -2.430 -1.722 28.3 -22.0 -5.1
H 0.583 -3.713 -0.595 -16.0 9.4 4.5
H -1.343 -2.323 -0.136 168.0 78.4 -149.6
H -1.811 -0.563 -1.815 -0.5 -14.1 4.1
H 0.309 1.766 -3.975 -0.8 2.3 -0.8
H -1.333 1.234 -3.576 -0.6 -0.9 -0.3
H -0.357 2.105 -2.362 0.2 -1.4 -1.0
H 1.418 0.108 0.004 -1.1 0.9 1.1
H 1.976 0.664 2.285 0.5 -0.6 -0.1
H -0.065 2.319 3.019 0.5 -0.6 -0.4
H -1.066 0.920 2.664 1.3 0.2 0.6

## Cc1ccc(C#CCc2ccco2)cc1

Energy above the relaxed shape: 36.8 kJ/mol

27
positions, forces
C -1.773 -4.995 -0.418 26.8 -4.1 -92.1
C -1.042 -3.725 -0.267 72.4 166.7 -48.3
C -0.059 -3.337 -1.203 -11.9 41.1 70.7
C 0.618 -2.117 -1.117 -81.1 20.4 129.8
C 0.283 -1.233 -0.045 16.8 -89.0 -86.0
C 0.948 0.016 0.093 3.5 26.7 -9.2
C 1.487 1.097 0.156 43.9 67.6 17.7
C 2.145 2.430 0.287 -18.5 -117.6 -102.7
C 1.130 3.516 0.309 86.9 29.7 3.8
C -0.226 3.572 0.223 207.7 99.1 -3.3
C -0.506 4.967 0.274 -69.0 75.9 14.2
C 0.669 5.652 0.420 -92.4 -239.4 -27.9
O 1.711 4.763 0.437 -97.6 -42.1 -1.9
C -0.720 -1.620 0.860 52.6 257.1 75.7
C -1.376 -2.791 0.736 -2.6 -210.2 -57.2
H -2.630 -4.859 -1.073 -8.9 -12.9 -3.1
H -2.098 -5.333 0.520 -64.4 -51.3 123.0
H -1.127 -5.760 -0.829 3.6 -15.3 -21.8
H 0.203 -4.001 -1.994 8.6 -45.4 -43.6
H 1.392 -1.850 -1.819 -0.1 3.4 -4.8
H 2.853 2.557 -0.579 -60.6 1.5 82.6
H 2.720 2.442 1.205 22.7 6.4 14.8
H -0.821 2.727 0.066 -90.5 -72.4 -7.3
H -1.507 5.378 0.224 31.5 17.1 4.2
H 0.905 6.645 0.554 39.7 170.3 13.7
H -0.996 -0.889 1.665 33.2 -85.9 -77.5
H -2.089 -3.096 1.468 -52.5 2.5 36.2

## NC[C@H]1CC[C@@H]1C(F)F

Energy above the relaxed shape: 447.3 kJ/mol

20
positions, forces
N 0.277 -2.365 0.466 90.0 639.1 577.7
C 0.929 -1.447 -0.477 -364.4 187.6 159.0
C 0.643 0.173 -0.131 374.2 -985.1 696.0
C 1.091 1.124 -0.983 -594.6 89.7 -764.5
C -0.250 1.918 -0.702 173.9 -35.3 546.6
C -0.720 0.481 -0.145 -247.5 529.2 406.7
C -1.632 0.481 1.127 235.0 -47.5 130.4
F -0.898 1.178 2.133 -64.6 -105.0 -60.4
F -2.741 1.226 1.007 -17.9 -51.6 -57.0
H 0.295 -3.275 0.287 52.3 -435.1 -110.0
H 0.702 -2.182 1.578 -147.1 -93.0 -413.6
H 1.916 -1.612 -0.529 354.4 -43.4 -71.5
H 0.359 -1.629 -1.345 5.4 -4.6 -161.5
H 1.154 0.177 0.980 -129.2 60.9 -228.5
H 1.921 1.564 -0.919 631.3 330.5 61.1
H 0.929 0.764 -2.129 68.2 54.3 220.5
H 0.006 2.518 0.421 -107.9 -100.9 -349.1
H -0.858 2.393 -1.410 -41.0 94.7 -84.1
H -1.257 0.039 -0.815 -281.9 -290.6 -424.0
H -1.839 -0.598 1.535 11.5 205.7 -73.9